Calculated conformers (isolated molecules, atoms numbered as in the SMILES, hydrogens last, from a machine-learned potential, ±0.4 kJ/mol)

**CC(=N)OC[SiH3]**

conformer  shape                                 ΔE (kJ/mol)
1          C1-C2-O4-C5 180°; C2-O4-C5-Si6 178°   0.00
2          C1-C2-O4-C5 -180°; C2-O4-C5-Si6 87°   2.12
3          C1-C2-O4-C5 180°; C2-O4-C5-Si6 -180°  7.74
4          C1-C2-O4-C5 180°; C2-O4-C5-Si6 81°    14.61
5          C1-C2-O4-C5 0°; C2-O4-C5-Si6 -180°    23.11

**CC(=N)OCc1ccc(N)cc1**

conformer  shape                                                                      ΔE (kJ/mol)
1          C1-C2-O4-C5 -177°; C2-O4-C5-C6 88°; O4-C5-C6-C7 -95°; C8-C9-N10-H21 27°    0.00
2          C1-C2-O4-C5 179°; C2-O4-C5-C6 179°; O4-C5-C6-C7 -89°; C8-C9-N10-H21 156°   0.35
3          C1-C2-O4-C5 -180°; C2-O4-C5-C6 -177°; O4-C5-C6-C7 90°; C8-C9-N10-H21 27°   0.46
4          C1-C2-O4-C5 179°; C2-O4-C5-C6 -180°; O4-C5-C6-C7 -89°; C8-C9-N10-H21 158°  9.71
5          C1-C2-O4-C5 178°; C2-O4-C5-C6 73°; O4-C5-C6-C7 39°; C8-C9-N10-H21 156°     9.79

**CC(=N)OCc1ccc([N+](=O)[O-])cc1**

conformer  shape                                                                       ΔE (kJ/mol)
1          C1-C2-O4-C5 -178°; C2-O4-C5-C6 80°; O4-C5-C6-C7 65°; C8-C9-N10-O11 -179°    0.00
2          C1-C2-O4-C5 -180°; C2-O4-C5-C6 -179°; O4-C5-C6-C7 75°; C8-C9-N10-O11 0°     2.40
3          C1-C2-O4-C5 180°; C2-O4-C5-C6 177°; O4-C5-C6-C7 89°; C8-C9-N10-O11 180°     2.55
4          C1-C2-O4-C5 -178°; C2-O4-C5-C6 -74°; O4-C5-C6-C7 154°; C8-C9-N10-O11 -179°  13.43